## Computed bond lengths and angles (isolated molecules, atoms numbered as in the SMILES, hydrogens last)

### CN(C)[C@H]1C=C[C@@H](N)C=C1

| bond | length (Å) |
| --- | --- |
| C1-N2 | 1.453 |
| N2-C3 | 1.451 |
| N2-C4 | 1.472 |
| C4-C5 | 1.498 |
| C5=C6 | 1.333 |
| C6-C7 | 1.502 |
| C7-N8 | 1.471 |
| C7-C9 | 1.498 |
| C9=C10 | 1.333 |
| C10-C4 | 1.505 |
| C1-H11 | 1.089 |
| C1-H12 | 1.099 |
| C1-H13 | 1.088 |
| C3-H14 | 1.100 |
| C3-H15 | 1.089 |
| C3-H16 | 1.089 |
| C4-H17 | 1.096 |
| C5-H18 | 1.083 |
| C6-H19 | 1.085 |
| C7-H20 | 1.095 |
| N8-H21 | 1.013 |
| N8-H22 | 1.012 |
| C9-H23 | 1.083 |
| C10-H24 | 1.083 |

| angle | value (degrees) |
| --- | --- |
| C1-N2-C3 | 110.6 |
| C1-N2-C4 | 112.9 |
| C3-N2-C4 | 112.5 |
| N2-C4-C5 | 109.4 |
| N2-C4-C10 | 114.3 |
| C5-C4-C10 | 111.9 |
| C4-C5-C6 | 123.9 |
| C5-C6-C7 | 124.2 |
| C6-C7-N8 | 113.4 |
| C6-C7-C9 | 112.0 |
| N8-C7-C9 | 108.3 |
| C7-C9-C10 | 123.9 |
| C9-C10-C4 | 124.1 |

### CN(C)[C@H]1C=C[C@H](N)C=C1

| bond | length (Å) |
| --- | --- |
| C1-N2 | 1.450 |
| N2-C3 | 1.453 |
| N2-C4 | 1.472 |
| C4-C5 | 1.498 |
| C5=C6 | 1.333 |
| C6-C7 | 1.497 |
| C7-N8 | 1.471 |
| C7-C9 | 1.501 |
| C9=C10 | 1.334 |
| C10-C4 | 1.504 |
| C1-H11 | 1.089 |
| C1-H12 | 1.100 |
| C1-H13 | 1.089 |
| C3-H14 | 1.088 |
| C3-H15 | 1.099 |
| C3-H16 | 1.089 |
| C4-H17 | 1.096 |
| C5-H18 | 1.083 |
| C6-H19 | 1.083 |
| C7-H20 | 1.095 |
| N8-H21 | 1.012 |
| N8-H22 | 1.013 |
| C9-H23 | 1.085 |
| C10-H24 | 1.083 |

| angle | value (degrees) |
| --- | --- |
| C1-N2-C3 | 110.6 |
| C1-N2-C4 | 112.4 |
| C3-N2-C4 | 112.9 |
| N2-C4-C5 | 109.5 |
| N2-C4-C10 | 114.3 |
| C5-C4-C10 | 112.0 |
| C4-C5-C6 | 124.3 |
| C5-C6-C7 | 123.9 |
| C6-C7-N8 | 108.5 |
| C6-C7-C9 | 112.0 |
| N8-C7-C9 | 113.4 |
| C7-C9-C10 | 124.1 |
| C9-C10-C4 | 123.7 |

### COC(=O)/C=C/[N+](=O)[O-]

| bond | length (Å) |
| --- | --- |
| C1-O2 | 1.435 |
| O2-C3 | 1.336 |
| C3=O4 | 1.204 |
| C3-C5 | 1.484 |
| C5=C6 | 1.327 |
| C6-N7 | 1.457 |
| N7=O8 | 1.224 |
| N7-O9 | 1.221 |
| C1-H10 | 1.086 |
| C1-H11 | 1.083 |
| C1-H12 | 1.086 |
| C5-H13 | 1.079 |
| C6-H14 | 1.077 |

| angle | value (degrees) |
| --- | --- |
| C1-O2-C3 | 114.3 |
| O2-C3-O4 | 124.7 |
| O2-C3-C5 | 110.4 |
| O4-C3-C5 | 124.9 |
| C3-C5-C6 | 119.0 |
| C5-C6-N7 | 120.5 |
| C6-N7-O8 | 115.6 |
| C6-N7-O9 | 118.8 |
| O8-N7-O9 | 125.6 |

### COC(=O)/C=C\[N+](=O)[O-]

| bond | length (Å) |
| --- | --- |
| C1-O2 | 1.436 |
| O2-C3 | 1.330 |
| C3=O4 | 1.201 |
| C3-C5 | 1.495 |
| C5=C6 | 1.326 |
| C6-N7 | 1.455 |
| N7=O8 | 1.222 |
| N7-O9 | 1.223 |
| C1-H10 | 1.086 |
| C1-H11 | 1.086 |
| C1-H12 | 1.083 |
| C5-H13 | 1.081 |
| C6-H14 | 1.076 |

| angle | value (degrees) |
| --- | --- |
| C1-O2-C3 | 114.1 |
| O2-C3-O4 | 125.7 |
| O2-C3-C5 | 111.6 |
| O4-C3-C5 | 122.5 |
| C3-C5-C6 | 126.4 |
| C5-C6-N7 | 122.2 |
| C6-N7-O8 | 118.6 |
| C6-N7-O9 | 115.8 |
| O8-N7-O9 | 125.6 |

### CO[SiH2]CCCl

| bond | length (Å) |
| --- | --- |
| C1-O2 | 1.417 |
| O2-Si3 | 1.637 |
| Si3-C4 | 1.862 |
| C4-C5 | 1.513 |
| C5-Cl6 | 1.795 |
| C1-H7 | 1.092 |
| C1-H8 | 1.086 |
| C1-H9 | 1.091 |
| Si3-H10 | 1.482 |
| Si3-H11 | 1.479 |
| C4-H12 | 1.091 |
| C4-H13 | 1.092 |
| C5-H14 | 1.085 |
| C5-H15 | 1.087 |

| angle | value (degrees) |
| --- | --- |
| C1-O2-Si3 | 121.7 |
| O2-Si3-C4 | 106.5 |
| Si3-C4-C5 | 112.2 |
| C4-C5-Cl6 | 111.8 |

### N[C@@H](Nc1cc[nH]c1)c1cc(Cl)c(C(=O)O)c(OCO)c1

| bond | length (Å) |
| --- | --- |
| N1-C2 | 1.458 |
| C2-N3 | 1.444 |
| N3-C4 | 1.407 |
| C4:C5 | 1.424 |
| C5:C6 | 1.373 |
| C6:N7 | 1.361 |
| N7:C8 | 1.377 |
| C2-C9 | 1.519 |
| C9:C10 | 1.392 |
| C10:C11 | 1.387 |
| C11-Cl12 | 1.730 |
| C11:C13 | 1.394 |
| C13-C14 | 1.492 |
| C14=O15 | 1.208 |
| C14-O16 | 1.336 |
| C13:C17 | 1.397 |
| C17-O18 | 1.369 |
| O18-C19 | 1.429 |
| C19-O20 | 1.384 |
| C17:C21 | 1.386 |
| C8:C4 | 1.378 |
| C21:C9 | 1.389 |
| N1-H22 | 1.014 |
| N1-H23 | 1.011 |
| C2-H24 | 1.099 |
| N3-H25 | 1.009 |
| C5-H26 | 1.076 |
| C6-H27 | 1.075 |
| N7-H28 | 1.001 |
| C8-H29 | 1.074 |
| C10-H30 | 1.082 |
| O16-H31 | 0.967 |
| C19-H32 | 1.089 |
| C19-H33 | 1.090 |
| O20-H34 | 0.968 |
| C21-H35 | 1.081 |

| angle | value (degrees) |
| --- | --- |
| N1-C2-N3 | 106.0 |
| N1-C2-C9 | 113.0 |
| N3-C2-C9 | 111.2 |
| C2-N3-C4 | 118.0 |
| N3-C4-C5 | 124.1 |
| N3-C4-C8 | 128.4 |
| C5-C4-C8 | 107.4 |
| C4-C5-C6 | 107.2 |
| C5-C6-N7 | 108.0 |
| C6-N7-C8 | 110.0 |
| N7-C8-C4 | 107.2 |
| C2-C9-C10 | 119.0 |
| C2-C9-C21 | 121.1 |
| C10-C9-C21 | 119.9 |